Distorted molecules: computed forces (eV/Å, ±0.009) and positions (Å); atoms in the order of the SMILES, hydrogens last

## C/C=C/CF

Energy above the relaxed shape: 0.976 eV

C1: force (-1.086, -3.799, -2.044); at (1.445, 0.854, 1.097)
C2: force (3.338, 4.704, 9.085); at (0.084, 0.215, 0.575)
C3: force (-0.387, -4.648, -10.303); at (-0.105, -0.271, -0.521)
C4: force (-0.368, 3.195, 2.226); at (-1.395, -0.912, -1.009)
F5: force (0.116, -0.373, -0.323); at (-1.880, -0.175, -2.081)
H6: force (-0.394, 2.827, 0.587); at (1.301, 1.828, 1.349)
H7: force (0.021, 0.168, 0.631); at (2.157, 0.748, 0.263)
H8: force (0.156, -0.046, -0.189); at (1.764, 0.313, 1.988)
H9: force (-0.586, -0.202, -0.062); at (-0.660, 0.284, 1.351)
H10: force (-1.202, 0.427, 1.646); at (0.715, -0.361, -1.345)
H11: force (0.289, -0.570, -0.565); at (-2.132, -0.756, -0.187)
H12: force (0.103, -1.685, -0.687); at (-1.282, -1.915, -1.256)

## N#Cc1ccc([C@@H]2C=C(c3ccncc3)C2)cc1

Energy above the relaxed shape: 11.004 eV

N1: force (-4.077, -2.143, -9.101); at (1.455, 1.814, 6.572)
C2: force (4.571, 3.563, 9.662); at (0.947, 1.595, 5.372)
C3: force (1.603, -11.016, 0.361); at (0.622, 1.792, 4.022)
C4: force (-1.421, 7.337, -2.638); at (0.629, 0.257, 3.307)
C5: force (0.432, -0.023, 3.787); at (0.271, 0.215, 1.927)
C6: force (-1.295, 4.030, -2.144); at (-0.302, 1.357, 1.331)
C7: force (0.244, -4.358, 4.526); at (-0.735, 1.390, -0.253)
C8: force (4.052, 4.273, -0.620); at (-1.395, -0.061, -0.554)
C9: force (-7.470, -8.428, -3.246); at (-0.304, -0.295, -1.318)
C10: force (21.229, 23.129, 5.870); at (-0.381, -1.501, -2.447)
C11: force (-8.571, -9.939, -3.004); at (0.972, -1.351, -3.056)
C12: force (10.373, 11.301, 1.518); at (1.023, -2.592, -3.983)
N13: force (-7.111, -7.441, -0.018); at (0.295, -3.516, -4.130)
C14: force (1.375, 1.215, -1.690); at (-0.833, -3.488, -3.357)
C15: force (-17.891, -18.472, -1.345); at (-1.083, -2.364, -2.595)
C16: force (1.915, 6.756, 1.344); at (0.437, 0.814, -1.149)
C17: force (1.932, -5.329, 0.684); at (-0.465, 2.663, 2.006)
C18: force (-3.245, 7.037, -3.271); at (0.068, 2.704, 3.344)
H19: force (1.251, -2.696, 1.606); at (1.065, -0.449, 3.873)
H20: force (-0.205, 0.213, -0.978); at (0.356, -0.792, 1.547)
H21: force (0.118, 0.800, -0.612); at (-1.377, 2.216, -0.447)
H22: force (-2.537, -1.595, 0.745); at (-2.204, -0.447, -0.092)
H23: force (3.986, 3.879, 0.580); at (1.729, -0.754, -3.028)
H24: force (-1.283, -0.787, 0.196); at (2.018, -2.508, -4.544)
H25: force (-0.851, -1.448, -0.114); at (-1.592, -4.174, -3.539)
H26: force (1.799, 0.380, -0.561); at (-2.130, -2.436, -2.082)
H27: force (0.645, -0.281, -1.228); at (0.545, 1.594, -1.879)
H28: force (0.594, -0.274, -0.087); at (1.317, 0.779, -0.527)
H29: force (-0.053, 0.548, -0.266); at (-1.001, 3.460, 1.556)
H30: force (-0.110, -0.234, 0.042); at (-0.001, 3.695, 3.808)

## C=CO[C@@H](/C=C\C1CC1)c1ccc(F)cc1

Energy above the relaxed shape: 6.726 eV

C1: force (5.107, 2.129, -6.315); at (-2.090, -2.448, 1.070)
C2: force (0.121, 3.670, 6.365); at (-1.688, -2.718, -0.268)
O3: force (2.377, 2.546, -0.974); at (-0.817, -2.053, -0.977)
C4: force (-0.534, -0.368, -1.913); at (-0.332, -0.748, -0.447)
C5: force (-5.469, 5.329, 6.404); at (0.827, -0.917, 0.463)
C6: force (0.328, -2.383, -5.303); at (0.781, -0.395, 1.809)
C7: force (-2.018, 0.746, -1.962); at (-0.146, 0.557, 2.313)
C8: force (-3.485, 7.526, -1.559); at (0.468, 1.515, 3.274)
C9: force (9.736, -5.848, 2.249); at (-0.536, 0.588, 3.710)
C10: force (1.245, -3.006, -4.143); at (0.108, 0.106, -1.624)
C11: force (-1.687, 2.952, -0.825); at (0.180, -0.437, -3.025)
C12: force (0.358, -2.272, 8.866); at (0.492, 0.515, -4.149)
C13: force (-0.971, 1.113, -6.802); at (1.246, 1.605, -3.733)
F14: force (0.225, -0.529, 0.610); at (1.629, 2.405, -4.820)
C15: force (-1.953, -3.605, 6.982); at (1.356, 2.140, -2.579)
C16: force (0.943, 4.770, 3.286); at (0.814, 1.236, -1.490)
H17: force (0.028, 0.194, 0.569); at (-1.713, -1.618, 1.612)
H18: force (-4.968, -3.755, 2.506); at (-2.802, -3.053, 1.253)
H19: force (-1.909, -3.426, -1.813); at (-2.039, -3.429, -0.861)
H20: force (0.307, -0.163, 0.995); at (-1.249, -0.245, -0.134)
H21: force (4.285, -4.391, -1.551); at (1.447, -1.627, 0.298)
H22: force (0.870, -0.309, 0.757); at (1.585, -0.661, 2.435)
H23: force (1.525, 0.171, 0.381); at (-1.033, 0.833, 1.674)
H24: force (1.563, -3.640, 0.104); at (-0.015, 2.748, 3.175)
H25: force (1.162, -0.714, 0.581); at (1.497, 1.622, 3.427)
H26: force (-6.631, 1.626, 2.452); at (-1.397, 0.740, 4.055)
H27: force (-2.575, 1.579, -1.517); at (0.149, -0.229, 4.367)
H28: force (0.477, 0.514, 0.250); at (-0.317, -1.387, -3.276)
H29: force (0.225, -1.686, -5.032); at (0.590, 0.094, -5.019)
H30: force (1.271, 2.344, 0.068); at (1.732, 3.004, -2.197)
H31: force (0.046, -1.118, -3.716); at (0.871, 1.681, -0.278)

## CC(=O)C[C@@H]1C=C1C#N

Energy above the relaxed shape: 2.386 eV

C1: force (1.470, -0.191, 10.361); at (0.649, -2.252, 1.471)
C2: force (-3.921, 3.063, -2.763); at (0.518, -1.520, 0.343)
O3: force (0.880, 0.031, -2.771); at (0.682, -2.076, -0.698)
C4: force (2.186, 2.119, 0.680); at (-0.196, -0.112, 0.455)
C5: force (-1.095, -3.141, 0.816); at (-0.654, 0.536, -0.859)
C6: force (4.291, 0.359, -2.494); at (0.316, 1.081, -1.747)
C7: force (0.253, -0.835, -0.875); at (-0.384, 1.981, -1.122)
C8: force (-3.302, 5.816, 1.443); at (-0.777, 3.277, -0.967)
N9: force (2.628, -4.510, -1.007); at (-1.328, 4.344, -0.751)
H10: force (2.257, 0.172, -2.787); at (-0.287, -2.334, 2.305)
H11: force (-0.371, -0.499, -0.356); at (1.226, -3.157, 1.405)
H12: force (-1.725, -1.590, -1.587); at (1.397, -1.555, 2.210)
H13: force (0.681, -0.461, -0.053); at (-1.057, -0.093, 1.151)
H14: force (-1.994, -1.873, -0.798); at (0.640, 0.664, 0.907)
H15: force (0.245, 0.948, 0.701); at (-1.453, -0.063, -1.375)
H16: force (-2.484, 0.593, 1.492); at (1.270, 0.845, -2.409)

## N#CC/C=C/C=C/C=C\c1ccccc1

Energy above the relaxed shape: 1.332 eV

N1: force (0.169, -0.036, 0.159); at (4.486, 0.271, -2.536)
C2: force (0.853, -0.766, 0.678); at (3.773, 0.899, -3.189)
C3: force (0.420, 2.303, 0.605); at (2.847, 1.602, -4.007)
C4: force (0.047, -0.642, 0.734); at (1.490, 1.666, -3.426)
C5: force (-1.291, -0.176, 0.956); at (1.131, 1.100, -2.270)
C6: force (3.934, -0.365, -0.552); at (-0.304, 1.160, -1.765)
C7: force (1.229, -0.531, 0.877); at (-0.637, 0.646, -0.592)
C8: force (-3.098, -1.575, 3.928); at (-1.911, 0.772, -0.055)
C9: force (5.271, -0.010, -3.120); at (-2.450, 0.203, 1.143)
C10: force (1.516, -1.600, -3.167); at (-1.744, -0.704, 2.058)
C11: force (-2.322, 2.722, 0.473); at (-1.870, -0.624, 3.417)
C12: force (2.609, -3.097, -2.066); at (-1.198, -1.378, 4.318)
C13: force (-2.134, 2.780, -0.619); at (-0.307, -2.425, 3.797)
C14: force (1.147, -2.735, 1.087); at (-0.199, -2.516, 2.381)
C15: force (-0.630, 1.504, 1.953); at (-0.890, -1.736, 1.481)
H16: force (-0.396, -1.146, -1.898); at (2.912, 1.209, -4.964)
H17: force (-0.250, -0.246, 0.409); at (3.257, 2.618, -4.190)
H18: force (-0.782, 0.534, -0.782); at (0.766, 2.205, -3.965)
H19: force (-0.732, 0.241, -0.488); at (1.890, 0.593, -1.636)
H20: force (-1.296, 0.818, -1.105); at (-0.983, 1.684, -2.347)
H21: force (0.114, -0.122, -0.182); at (0.115, 0.181, 0.033)
H22: force (-0.566, 0.577, -0.682); at (-2.611, 1.386, -0.555)
H23: force (-3.918, 1.258, 0.908); at (-3.380, 0.419, 1.406)
H24: force (1.059, -1.169, -0.084); at (-2.588, 0.196, 3.748)
H25: force (-0.236, 0.179, 1.864); at (-1.290, -1.219, 5.335)
H26: force (0.326, -0.349, 0.089); at (0.210, -3.063, 4.478)
H27: force (-0.640, 1.465, 0.306); at (0.399, -3.412, 2.010)
H28: force (-0.406, 0.185, -0.282); at (-0.709, -1.895, 0.436)

## C[Si](C)(C)/C=C(/Br)C1CC1

Energy above the relaxed shape: 0.365 eV

C1: force (-5.315, 1.204, -2.629); at (-0.534, -0.568, 1.872)
Si2: force (-0.110, -0.002, -0.018); at (-0.397, 0.959, 0.806)
C3: force (-0.003, -0.034, 0.013); at (-0.066, 2.432, 1.908)
C4: force (0.009, 0.028, -0.012); at (-1.990, 1.273, -0.121)
C5: force (-0.002, 0.022, 0.019); at (1.078, 0.899, -0.351)
C6: force (0.010, -0.033, -0.016); at (1.652, -0.149, -0.942)
Br7: force (-0.002, 0.001, 0.002); at (3.307, 0.115, -1.886)
C8: force (0.026, -0.006, 0.003); at (1.217, -1.564, -0.977)
C9: force (0.011, -0.001, 0.007); at (0.827, -2.170, -2.296)
C10: force (-0.013, -0.022, 0.011); at (-0.218, -1.921, -1.249)
H11: force (-0.087, 0.023, -0.068); at (-1.268, -0.398, 2.662)
H12: force (-0.096, 0.046, -0.042); at (-0.841, -1.447, 1.308)
H13: force (5.577, -1.278, 2.766); at (0.308, -0.763, 2.291)
H14: force (0.003, 0.021, -0.010); at (0.027, 3.348, 1.323)
H15: force (0.008, 0.002, -0.006); at (-0.880, 2.572, 2.621)
H16: force (0.007, 0.007, 0.005); at (0.857, 2.301, 2.473)
H17: force (-0.001, -0.008, 0.001); at (-2.793, 1.487, 0.588)
H18: force (0.005, 0.002, 0.003); at (-2.304, 0.425, -0.729)
H19: force (-0.004, -0.006, 0.000); at (-1.891, 2.138, -0.778)
H20: force (-0.002, 0.004, -0.004); at (1.588, 1.850, -0.481)
H21: force (-0.015, 0.013, -0.010); at (1.769, -2.216, -0.311)
H22: force (-0.008, 0.004, -0.004); at (1.136, -3.185, -2.489)
H23: force (0.004, 0.000, -0.007); at (0.837, -1.512, -3.153)
H24: force (0.005, 0.009, -0.006); at (-0.632, -2.768, -0.722)
H25: force (-0.005, 0.005, 0.001); at (-0.905, -1.110, -1.426)